Reaction energies, computed (gas phase, 298.15 K, machine-learned potential, ±2 kJ/mol)

reaction: type, reaction enthalpy (kJ/mol), ΔG (kJ/mol)
- Cc1nscc1C(C)C + C ⇌ CCC + Cc1csnc1C: exchange of groups with methane, 13, 4
- Cc1nscc1C(C)C + ClCl ⇌ Cc1nsc(Cl)c1C(C)C + Cl: chlorination of the aromatic ring, -108, -105
- Cc1nscc1C(C)C + ClCl ⇌ Cc1nscc1C(C)CCl + Cl: chlorination of a saturated carbon, -122, -120
- Cc1nscc1C(C)C + O[N+](=O)[O-] ⇌ Cc1nsc([N+](=O)[O-])c1C(C)C + O: nitration of the aromatic ring with nitric acid, -94, -87
- Cc1nscc1C(C)C + ClCl ⇌ Cc1nscc1C(C)(C)Cl + Cl: chlorination of a saturated carbon, -129, -123
- Cc1nscc1C(C)C + C ⇌ CC + CCc1csnc1C: exchange of groups with methane, 15, 9
- CC(C)C#[N+][O-] + C ⇌ C#[N+][O-] + CC(C)C: exchange of groups with methane, 28, 25
- CC(C)C#[N+][O-] + ClCl ⇌ CC(C)(Cl)C#[N+][O-] + Cl: chlorination of a saturated carbon, -116, -112
- CC(C)C#[N+][O-] + ClCl ⇌ CC(C#[N+][O-])CCl + Cl: chlorination of a saturated carbon, -113, -110
- CC(C)C#[N+][O-] + C ⇌ CC#[N+][O-] + CCC: exchange of groups with methane, 16, 12
- C=C(C(F)F)C1CO1 + [H][H] ⇌ CC(C(F)F)C1CO1: hydrogenation of the C=C bond, -133, -98
- C=C(C(F)F)C1CO1 + O ⇌ C=C(C(F)F)C(O)CO: opening of the epoxide with water, -93, -49
- C=C(C(F)F)C1CO1 + C ⇌ C=CC(F)F + CC1CO1: exchange of groups with methane, 17, 7
- C=C(C(F)F)C1CO1 + BrBr ⇌ FC(F)C(Br)(CBr)C1CO1: addition of bromine to the C=C bond, -104, -55
- C=C(C(F)F)C1CO1 + Cl ⇌ CC(Cl)(C(F)F)C1CO1: addition of hydrogen chloride to the C=C bond, -67, -21
- C=C(C(F)F)C1CO1 + ClCl ⇌ C=C(C1CO1)C(F)(F)Cl + Cl: chlorination of a saturated carbon, -125, -122
- C=C(C(F)F)C1CO1 + O ⇌ CC(O)(C(F)F)C1CO1: addition of water to the C=C bond, -69, -20
- C=C(C(F)F)C1CO1 + C ⇌ C=CC1CO1 + CC(F)F: exchange of groups with methane, 3, -7
- CC(CO)CCBr + ClCl ⇌ CC(CCBr)C(O)Cl + Cl: chlorination of a saturated carbon, -142, -139
- CC(CO)CCBr + C ⇌ CC(C)CO + CCBr: exchange of groups with methane, 13, 2
- CC(CO)CCBr ⇌ CC(C=O)CCBr + [H][H]: loss of hydrogen from the alcohol, 70, 32
- CC(CO)CCBr + ClCl ⇌ CC(CO)C(Cl)CBr + Cl: chlorination of a saturated carbon, -124, -121
- CC(CO)CCBr ⇌ C=C(C)CCBr + O: loss of water, 30, -18
- CC(CO)CCBr ⇌ C=CC(C)CO + Br: loss of hydrogen bromide, 68, 22
- CC(CO)CCBr + N ⇌ CC(CO)CCN + Br: exchange of bromine for amino, 16, 22
- CC(CO)CCBr + Cl ⇌ CC(CO)CCCl + Br: exchange of bromine for chlorine, 11, 10
- CCC(Br)C(C)(C)C + N ⇌ CCC(N)C(C)(C)C + Br: exchange of bromine for amino, 27, 29
- CCC(Br)C(C)(C)C + ClCl ⇌ CCC(Br)C(C)(C)CCl + Cl: chlorination of a saturated carbon, -119, -116
- CCC(Br)C(C)(C)C + ClCl ⇌ CCC(Cl)(Br)C(C)(C)C + Cl: chlorination of a saturated carbon, -110, -106
- CCC(Br)C(C)(C)C + Cl ⇌ CCC(Cl)C(C)(C)C + Br: exchange of bromine for chlorine, 7, 7
- CCC(Br)C(C)(C)C + C ⇌ CC(C)(C)C + CCCBr: exchange of groups with methane, 13, 9
- CCC(Br)C(C)(C)C + C ⇌ CC + CC(Br)C(C)(C)C: exchange of groups with methane, 10, 7
- CCC(Br)C(C)(C)C ⇌ CC=CC(C)(C)C + Br: loss of hydrogen bromide, 68, 22
- O=[N+]([O-])C1COC(S)C1 + ClCl ⇌ O=[N+]([O-])C1(Cl)COC(S)C1 + Cl: chlorination of a saturated carbon, -103, -99
- O=[N+]([O-])C1COC(S)C1 + ClCl ⇌ O=[N+]([O-])C1COC(S)(Cl)C1 + Cl: chlorination of a saturated carbon, -121, -118
- O=[N+]([O-])C1COC(S)C1 + 3 [H][H] ⇌ NC1COC(S)C1 + 2 O: reduction of the nitro group with hydrogen, -437, -423
- O=C(CO)C(O)CO ⇌ O=C(CO)C(=O)CO + [H][H]: loss of hydrogen from the alcohol, 90, 52
- O=C(CO)C(O)CO + CO ⇌ COC(O)(CO)C(O)CO: addition of methanol to the carbonyl group, -47, 11
- O=C(CO)C(O)CO ⇌ O=CC(=O)C(O)CO + [H][H]: loss of hydrogen from the alcohol, 108, 70
- O=C(CO)C(O)CO + CN ⇌ CN=C(CO)C(O)CO + O: imine formation with methylamine, 0, 6
- O=C(CO)C(O)CO + ClCl ⇌ O=C(C(O)Cl)C(O)CO + Cl: chlorination of a saturated carbon, -124, -120
- O=C(CO)C(O)CO + ClCl ⇌ O=C(CO)C(O)C(O)Cl + Cl: chlorination of a saturated carbon, -128, -126
- O=C(CO)C(O)CO ⇌ O=C(C=CO)CO + O: loss of water, -11, -55
- O=C(CO)C(O)CO + NO ⇌ OCC(=NO)C(O)CO + O: oxime formation, -41, -31